## Computed geometry and vibrations of O=C(Nc1ccccc1)[C@@H](O)C[C@H]1CCCc2[nH]nnc2N1, C15H19N5O2 (isolated molecules, Å, at the energy minimum)

41
C15H19N5O2
O -2.1257 -1.4867 1.5015
C -1.8356 -0.4998 0.8467
N -2.4695 0.6963 0.8730
C -3.5906 1.0808 1.6248
C -4.0365 2.3956 1.4689
C -5.1382 2.8505 2.1767
C -5.8088 1.9992 3.0492
C -5.3611 0.6931 3.2016
C -4.2566 0.2212 2.4987
C -0.6388 -0.5386 -0.0995
O -0.5834 0.6481 -0.8710
C 0.6229 -0.7713 0.7280
C 1.9058 -0.8747 -0.0972
C 1.7721 -1.9289 -1.1972
C 3.0750 -2.4227 -1.8250
C 3.6857 -1.4569 -2.8369
C 4.0449 -0.1513 -2.2231
N 5.1566 0.5705 -2.5183
N 5.2193 1.7154 -1.8358
N 4.1566 1.7605 -1.0789
C 3.4176 0.6417 -1.2929
N 2.1932 0.4657 -0.6382
H -2.0764 1.3771 0.2400
H -3.5135 3.0582 0.7907
H -5.4705 3.8707 2.0466
H -6.6682 2.3505 3.6014
H -5.8742 0.0237 3.8776
H -3.9099 -0.7913 2.6176
H -0.8134 -1.4018 -0.7484
H 0.3456 0.7907 -1.1154
H 0.7245 0.0416 1.4538
H 0.4800 -1.6915 1.2933
H 2.7184 -1.1879 0.5718
H 1.1083 -1.5523 -1.9806
H 1.2695 -2.7866 -0.7454
H 3.8032 -2.6359 -1.0390
H 2.8744 -3.3647 -2.3367
H 2.9713 -1.2968 -3.6493
H 4.5751 -1.9048 -3.2830
H 5.8982 0.3387 -3.1552
H 2.1526 1.1546 0.1050

Harmonic vibrations (cm^-1): 20, 24, 33, 53, 76, 80, 115, 122, 150, 190, 218, 256, 266, 269, 320, 336, 343, 358, 386, 414, 434, 455, 491, 510, 520, 540, 563, 592, 625, 633, 661, 683, 693, 707, 712, 737, 760, 768, 801, 826, 849, 860, 870, 883, 905, 923, 939, 964, 985, 987, 1005, 1011, 1014, 1018, 1044, 1051, 1092, 1108, 1111, 1120, 1136, 1159, 1173, 1182, 1198, 1206, 1218, 1240, 1264, 1270, 1275, 1290, 1300, 1317, 1326, 1341, 1352, 1356, 1358, 1383, 1390, 1397, 1409, 1416, 1459, 1474, 1480, 1485, 1491, 1494, 1498, 1535, 1558, 1586, 1645, 1654, 1671, 1746, 2974, 3023, 3024, 3028, 3036, 3038, 3076, 3079, 3088, 3108, 3170, 3186, 3195, 3210, 3250, 3509, 3575, 3596, 3662
Zero-point energy: 214.5 kcal/mol
Entropy at 298.15 K (vibrations below 60 cm^-1 counted as 60): 586.3 J/(mol K)
Rotational constants (GHz): 0.803, 0.103, 0.095